Reaction enthalpies from bond strengths, computed (gas phase, 298.15 K, bond dissociation enthalpies in kJ/mol, from a machine-learned potential, ±2 kJ/mol)

N=C(CC(F)(F)F)OCOC(F)(F)F + CCl → C + N=C(OCOC(F)(F)F)C(Cl)C(F)(F)F
Broken: H-C in N=C(CC(F)(F)F)OCOC(F)(F)F 413.8, C-Cl in CCl 349.7
Formed: H-C in C 438.0, C-Cl in N=C(OCOC(F)(F)F)C(Cl)C(F)(F)F 318.6
ΔH = 763.5 - 756.6 = 6.9 kJ/mol

O=CCCC1CC1 + BrBr → Br + O=CC(Br)CC1CC1
Broken: H-C in O=CCCC1CC1 379.1, Br-Br in BrBr 192.5
Formed: H-Br in Br 364.7, C-Br in O=CC(Br)CC1CC1 252.7
ΔH = 571.6 - 617.4 = -45.8 kJ/mol